**Computed tautomeric equilibria (gas phase, 298.15 K, ±0.03 eV)**

| tautomer A | tautomer B | ΔH (A to B) (eV) | ΔG (A to B) (eV) |
| --- | --- | --- | --- |
| CC(O)=COC(O)C(=O)c1ccccc1 | CC(=O)COC(=O)C(O)c1ccccc1 | -0.814 | -0.844 |
| CC(O)=COC(=O)C(O)c1ccccc1 | CC(=O)COC(=O)C(O)c1ccccc1 | -0.394 | -0.390 |
| CC(=O)COC(O)=C(O)c1ccccc1 | CC(=O)COC(=O)C(O)c1ccccc1 | -0.931 | -0.932 |
| C=C(O)COC(=O)C(O)c1ccccc1 | CC(=O)COC(=O)C(O)c1ccccc1 | -0.470 | -0.496 |
| CC(=O)NC(=O)C(O)OCC#N | CC(=O)NC(O)C(=O)OCC#N | -0.131 | -0.157 |
| C=C(O)NC(O)=C(O)OCC#N | CC(=O)NC(O)C(=O)OCC#N | -2.049 | -2.094 |
| CC(=O)N=C(O)C(O)OCC#N | CC(=O)NC(O)C(=O)OCC#N | -0.547 | -0.587 |
| C=C(O)NC(O)C(=O)OCC#N | CC(=O)NC(O)C(=O)OCC#N | -1.126 | -1.161 |
| C=C(O)NC(=O)C(O)OCC(C)(C)C | CC(=O)NC(O)C(=O)OCC(C)(C)C | -0.932 | -0.950 |
| CC(=O)NC(O)=C(O)OCC(C)(C)C | CC(=O)NC(O)C(=O)OCC(C)(C)C | -0.974 | -0.976 |
| CC(O)=NC(O)=C(O)OCC(C)(C)C | CC(=O)NC(O)C(=O)OCC(C)(C)C | -1.374 | -1.374 |
| C=C(O)NC(O)=C(O)OCC(C)(C)C | CC(=O)NC(O)C(=O)OCC(C)(C)C | -2.257 | -2.267 |
| CC(=O)N=C(O)C(O)OCC(C)C | CC(=O)NC(O)C(=O)OCC(C)C | -0.664 | -0.680 |
| CC(=O)NC(=O)C(O)OCC(C)C | CC(=O)NC(O)C(=O)OCC(C)C | -0.224 | -0.229 |
| C=C(O)N=C(O)C(O)OCC(C)C | CC(=O)NC(O)C(=O)OCC(C)C | -1.572 | -1.598 |
| C=C(O)NC(=O)C(O)OCC(C)C | CC(=O)NC(O)C(=O)OCC(C)C | -0.970 | -0.994 |
| C=C(O)NC(=O)C(O)OCC1CC1 | CC(=O)NC(O)C(=O)OCC1CC1 | -0.978 | -1.009 |
| CC(=O)NC(=O)C(O)OCC1CC1 | CC(=O)NC(O)C(=O)OCC1CC1 | -0.266 | -0.286 |
| CC(=O)N=C(O)C(O)OCC1CC1 | CC(=O)NC(O)C(=O)OCC1CC1 | -0.711 | -0.747 |
| C=C(O)N=C(O)C(O)OCC1CC1 | CC(=O)NC(O)C(=O)OCC1CC1 | -1.585 | -1.616 |
| C=C(O)NC(O)=C(O)OCCc1ccccc1 | CC(=O)NC(O)C(=O)OCCc1ccccc1 | -2.157 | -2.179 |
| CC(=O)NC(O)=C(O)OCCc1ccccc1 | CC(=O)NC(O)C(=O)OCCc1ccccc1 | -1.034 | -1.029 |
| C=C(O)NC(=O)C(O)OCCc1ccccc1 | CC(=O)NC(O)C(=O)OCCc1ccccc1 | -0.996 | -1.013 |
| C=C(O)N=C(O)C(O)OCCc1ccccc1 | CC(=O)NC(O)C(=O)OCCc1ccccc1 | -1.614 | -1.671 |